Calculated geometry (gas phase, Å, at the energy minimum)

27
C9H16OSi
C 0.868 -1.207 1.935
H -1.238 1.828 -1.191
H -0.852 -1.324 -0.829
O 1.678 -1.557 2.702
H -1.317 -1.375 3.485
H -1.413 0.862 1.356
C -1.839 -0.598 2.947
H 1.235 0.918 -3.722
H -3.484 -0.494 1.451
H 1.377 -0.807 -3.393
C 0.804 0.091 -3.157
H 3.206 -0.159 -0.965
H 0.169 2.815 -1.581
C 2.582 0.707 -0.738
C -0.056 -0.831 1.077
Si 0.828 0.448 -1.322
H -0.216 -0.061 -3.515
H -0.094 2.282 0.076
C -2.555 -0.991 1.684
H -2.490 -2.024 1.379
H 2.615 0.868 0.341
C -1.284 -0.182 1.614
C -0.181 1.982 -0.969
C 0.120 -1.043 -0.412
H 3.032 1.577 -1.219
H -2.282 0.166 3.566
H 0.786 -1.890 -0.602
SMILES: C[Si](C)(C)CC(=C=O)C1CC1

33
C11H18N4
H -0.069 -2.117 -5.081
C 0.374 0.666 2.042
H -0.565 1.082 4.555
C -1.056 0.721 -2.339
H 0.527 -0.690 -4.242
H 1.757 2.285 1.770
C -0.207 -1.498 -4.198
C 0.917 2.047 2.424
C 1.512 0.403 4.080
H 2.154 2.551 4.224
N 0.655 0.388 0.623
H -1.310 -1.973 -1.078
H -0.541 1.237 -3.147
C -0.133 -0.121 -1.425
H 0.654 1.398 5.874
C -0.855 -1.410 -1.889
N 1.123 -0.272 2.864
H 0.969 -2.412 -2.572
H -1.668 1.432 -1.788
C -0.068 -2.266 -2.874
H 0.936 -0.074 -1.637
N -1.552 -0.909 -4.188
H 0.581 -1.106 3.045
C -1.801 -0.550 -2.796
H -0.538 -3.246 -2.968
C 0.474 1.207 4.827
H -2.866 -0.566 -2.579
H -0.708 0.603 2.188
H 2.341 -0.032 4.615
H 0.157 2.817 2.306
N -0.381 0.150 -0.017
H -2.218 -1.621 -4.462
C 1.406 1.874 3.843
SMILES: C1C[C@H]2[C@H](/N=N/[C@@H]3C[C@H]4C[C@H]4N3)C[C@H]2N1